Conformers, calculated (isolated molecules, atoms numbered as in the SMILES, hydrogens last, from a machine-learned potential, ±0.1 kcal/mol)

O=S(=O)(NC1(OC(F)(F)F)CC1)c1ccccn1

conformer: shape | ΔE (kcal/mol)
- 1: O1-S2-N4-C5 -178°; S2-N4-C5-O6 -70°; N4-C5-O6-C7 -85°; C5-O6-C7-F8 38°; O1-S2-C13-C14 118° | 0.00
- 2: O1-S2-N4-C5 58°; S2-N4-C5-O6 82°; N4-C5-O6-C7 82°; C5-O6-C7-F8 78°; O1-S2-C13-C14 143° | 2.37
- 3: O1-S2-N4-C5 41°; S2-N4-C5-O6 85°; N4-C5-O6-C7 -112°; C5-O6-C7-F8 158°; O1-S2-C13-C14 24° | 2.66
- 4: O1-S2-N4-C5 -2°; S2-N4-C5-O6 78°; N4-C5-O6-C7 82°; C5-O6-C7-F8 78°; O1-S2-C13-C14 -118° | 2.69

FC(F)COc1cccc(Cl)c1

- 1: F1-C2-C4-O5 -69°; C2-C4-O5-C6 179°; C4-O5-C6-C7 -180° | 0.00
- 2: F1-C2-C4-O5 173°; C2-C4-O5-C6 -180°; C4-O5-C6-C7 0° | 0.12
- 3: F1-C2-C4-O5 68°; C2-C4-O5-C6 82°; C4-O5-C6-C7 179° | 1.14
- 4: F1-C2-C4-O5 69°; C2-C4-O5-C6 82°; C4-O5-C6-C7 -1° | 1.26
- 5: F1-C2-C4-O5 -59°; C2-C4-O5-C6 -180°; C4-O5-C6-C7 0° | 1.76

C[C@@H](CS(C)(=O)=O)O[N+](=O)[O-]

- 1: C1-C2-C3-S4 -89°; C2-C3-S4-C5 -76°; C1-C2-O8-N9 164°; C2-O8-N9-O10 -2° | 0.00
- 2: C1-C2-C3-S4 -69°; C2-C3-S4-C5 -164°; C1-C2-O8-N9 160°; C2-O8-N9-O10 179° | 0.91
- 3: C1-C2-C3-S4 65°; C2-C3-S4-C5 73°; C1-C2-O8-N9 161°; C2-O8-N9-O10 -5° | 1.17
- 4: C1-C2-C3-S4 -73°; C2-C3-S4-C5 -169°; C1-C2-O8-N9 79°; C2-O8-N9-O10 -176° | 1.42
- 5: C1-C2-C3-S4 60°; C2-C3-S4-C5 71°; C1-C2-O8-N9 78°; C2-O8-N9-O10 -175° | 1.75

COc1ccc(CC(=O)[C@@H](O)C(F)F)cc1

- 1: C1-O2-C3-C4 179°; C5-C6-C7-C8 -68°; C6-C7-C8-O9 109°; C7-C8-C10-O11 175°; C8-C10-O11-H25 4°; hydrogen bond O11-H···O9 1.96 Å | 0.00
- 2: C1-O2-C3-C4 1°; C5-C6-C7-C8 -71°; C6-C7-C8-O9 108°; C7-C8-C10-O11 174°; C8-C10-O11-H25 5°; hydrogen bond O11-H···O9 1.96 Å | 0.03
- 3: C1-O2-C3-C4 179°; C5-C6-C7-C8 -74°; C6-C7-C8-O9 16°; C7-C8-C10-O11 180°; C8-C10-O11-H25 3°; hydrogen bond O11-H···O9 1.96 Å | 1.53
- 4: C1-O2-C3-C4 -180°; C5-C6-C7-C8 -61°; C6-C7-C8-O9 131°; C7-C8-C10-O11 -179°; C8-C10-O11-H25 6°; hydrogen bond O11-H···O9 1.99 Å | 2.68